## Computed conformers (gas phase, atoms numbered as in the SMILES, hydrogens last, ±0.004 eV)

### COC(=O)CN(CS(=O)(=O)C#Cc1csnn1)C1CCNCC1

conformer: shape | energy above the lowest (eV)
- 1: C1-O2-C3-O4 2°; O2-C3-C5-N6 165°; C3-C5-N6-C7 -108°; C5-N6-C7-S8 67°; N6-C7-S8-O9 -56°; N6 on C18 equatorial | 0.000
- 2: C1-O2-C3-O4 0°; O2-C3-C5-N6 26°; C3-C5-N6-C7 -79°; C5-N6-C7-S8 -88°; N6-C7-S8-O9 55°; N6 on C18 equatorial | 0.006
- 3: C1-O2-C3-O4 -6°; O2-C3-C5-N6 -89°; C3-C5-N6-C7 75°; C5-N6-C7-S8 -114°; N6-C7-S8-O9 -168°; N6 on C18 equatorial | 0.032
- 4: C1-O2-C3-O4 0°; O2-C3-C5-N6 178°; C3-C5-N6-C7 63°; C5-N6-C7-S8 76°; N6-C7-S8-O9 -50°; N6 on C18 equatorial | 0.060
- 5: C1-O2-C3-O4 1°; O2-C3-C5-N6 176°; C3-C5-N6-C7 -147°; C5-N6-C7-S8 92°; N6-C7-S8-O9 71°; N6 on C18 equatorial | 0.098

### O=C(CCc1nnn(C(F)F)n1)[C@]1(/C=N/O)C[C@@H]2N[C@@H]2N1

- 1: O1-C2-C3-C4 0°; C2-C3-C4-C5 -178°; C3-C4-C5-N6 69°; N7-N8-C9-F10 -121°; O1-C2-C13-C14 75° | 0.000
- 2: O1-C2-C3-C4 52°; C2-C3-C4-C5 72°; C3-C4-C5-N6 -81°; N7-N8-C9-F10 -117°; O1-C2-C13-C14 -115° | 0.025
- 3: O1-C2-C3-C4 49°; C2-C3-C4-C5 74°; C3-C4-C5-N6 92°; N7-N8-C9-F10 -129°; O1-C2-C13-C14 -112° | 0.028
- 4: O1-C2-C3-C4 81°; C2-C3-C4-C5 79°; C3-C4-C5-N6 -138°; N7-N8-C9-F10 123°; O1-C2-C13-C14 -73° | 0.039
- 5: O1-C2-C3-C4 28°; C2-C3-C4-C5 68°; C3-C4-C5-N6 -11°; N7-N8-C9-F10 61°; O1-C2-C13-C14 -116° | 0.116

### O=C(CCc1nnn(C(F)F)n1)[C@]1(/C=N\O)C[C@H]2N[C@H]2N1

- 1: O1-C2-C3-C4 -9°; C2-C3-C4-C5 -63°; C3-C4-C5-N6 -25°; N7-N8-C9-F10 -66°; O1-C2-C13-C14 -138°; hydrogen bond N21-H···O1 2.12 Å | 0.000
- 2: O1-C2-C3-C4 4°; C2-C3-C4-C5 66°; C3-C4-C5-N6 36°; N7-N8-C9-F10 118°; O1-C2-C13-C14 -143° | 0.034
- 3: O1-C2-C3-C4 3°; C2-C3-C4-C5 -175°; C3-C4-C5-N6 68°; N7-N8-C9-F10 120°; O1-C2-C13-C14 146° | 0.045
- 4: O1-C2-C3-C4 -5°; C2-C3-C4-C5 -178°; C3-C4-C5-N6 62°; N7-N8-C9-F10 121°; O1-C2-C13-C14 -144° | 0.049
- 5: O1-C2-C3-C4 -64°; C2-C3-C4-C5 -90°; C3-C4-C5-N6 127°; N7-N8-C9-F10 -123°; O1-C2-C13-C14 133° | 0.075

### C=C(C)COC(=O)/C=C/c1ccc(Cl)cc1

- 1: C1-C2-C4-O5 -123°; C2-C4-O5-C6 -173°; C4-O5-C6-O7 0°; O5-C6-C8-C9 -179°; C8-C9-C10-C11 4° | 0.000
- 2: C1-C2-C4-O5 -3°; C2-C4-O5-C6 -88°; C4-O5-C6-O7 -3°; O5-C6-C8-C9 -179°; C8-C9-C10-C11 -2° | 0.009
- 3: C1-C2-C4-O5 2°; C2-C4-O5-C6 -178°; C4-O5-C6-O7 0°; O5-C6-C8-C9 -179°; C8-C9-C10-C11 4° | 0.010
- 4: C1-C2-C4-O5 119°; C2-C4-O5-C6 -91°; C4-O5-C6-O7 -3°; O5-C6-C8-C9 178°; C8-C9-C10-C11 -11° | 0.017

### C=C(C)COC(=O)/C=C\c1ccc(Cl)cc1

- 1: C1-C2-C4-O5 -124°; C2-C4-O5-C6 -179°; C4-O5-C6-O7 -5°; O5-C6-C8-C9 -49°; C8-C9-C10-C11 -43° | 0.000
- 2: C1-C2-C4-O5 128°; C2-C4-O5-C6 -172°; C4-O5-C6-O7 -1°; O5-C6-C8-C9 -11°; C8-C9-C10-C11 -53° | 0.009
- 3: C1-C2-C4-O5 -122°; C2-C4-O5-C6 -175°; C4-O5-C6-O7 0°; O5-C6-C8-C9 179°; C8-C9-C10-C11 -178° | 0.013
- 4: C1-C2-C4-O5 3°; C2-C4-O5-C6 -174°; C4-O5-C6-O7 -3°; O5-C6-C8-C9 -30°; C8-C9-C10-C11 -48° | 0.016

### CC(=O)CCSCCO

- 1: C1-C2-C4-C5 68°; C2-C4-C5-S6 50°; C4-C5-S6-C7 74°; C5-S6-C7-C8 -100°; S6-C7-C8-O9 75°; hydrogen bond O9-H···O3 1.89 Å | 0.000
- 2: C1-C2-C4-C5 166°; C2-C4-C5-S6 -71°; C4-C5-S6-C7 147°; C5-S6-C7-C8 -63°; S6-C7-C8-O9 -56°; hydrogen bond O9-H···O3 2.08 Å | 0.015
- 3: C1-C2-C4-C5 -166°; C2-C4-C5-S6 84°; C4-C5-S6-C7 -82°; C5-S6-C7-C8 -67°; S6-C7-C8-O9 -57° | 0.037
- 4: C1-C2-C4-C5 180°; C2-C4-C5-S6 -179°; C4-C5-S6-C7 176°; C5-S6-C7-C8 73°; S6-C7-C8-O9 58° | 0.042
- 5: C1-C2-C4-C5 -175°; C2-C4-C5-S6 -180°; C4-C5-S6-C7 76°; C5-S6-C7-C8 75°; S6-C7-C8-O9 59° | 0.053